Computed positions (Å) and forces (eV/Å, ±0.009), a distorted molecule. Atoms in the order of the SMILES, hydrogens last

## CC(=O)C[C@H](O)[C@H](O)F

Energy above the relaxed shape: 0.301 eV

atom x y z Fx Fy Fz
C1 0.640 0.177 -2.430 1.997 0.313 0.070
C2 1.011 0.244 -0.975 0.389 -1.897 1.620
O3 1.929 -0.435 -0.479 -1.070 1.308 -1.125
C4 0.119 1.078 -0.027 1.641 -0.747 -0.289
C5 -0.272 0.368 1.258 -0.621 -1.329 -0.881
O6 0.792 -0.250 1.918 -0.156 0.312 1.156
C7 -1.342 -0.734 1.002 0.213 0.375 -0.531
O8 -1.491 -1.554 2.068 2.529 0.018 0.836
F9 -0.934 -1.475 -0.146 -0.200 0.352 0.528
H10 0.616 1.204 -2.787 -0.197 0.019 -0.319
H11 -0.304 -0.285 -2.548 -1.072 -0.313 0.022
H12 1.395 -0.406 -2.995 -0.418 0.434 0.425
H13 0.748 1.919 0.243 -0.150 0.469 -0.019
H14 -0.739 1.374 -0.570 -0.919 0.627 -0.364
H15 -0.741 1.075 1.919 -0.076 0.357 0.431
H16 1.474 -0.458 1.283 0.420 -0.190 -0.694
H17 -2.305 -0.307 0.757 -0.215 0.054 -0.218
H18 -0.536 -1.580 2.449 -2.093 -0.162 -0.646